Computed geometry (gas phase, Å, at the energy minimum)

25
C11H11ClO2
C 1.38 -1.11 0.78
H 0.15 -1.04 -1.66
H 0.61 -0.28 -3.96
H -0.65 3.00 -0.48
C -0.53 0.51 0.49
C -0.24 0.93 -0.89
C -0.11 2.71 -2.53
H 2.10 -1.13 1.59
H -1.39 -3.30 4.11
C -0.79 -2.12 2.79
C -0.36 2.28 -1.24
C 0.25 1.78 -3.50
C 0.14 -0.39 1.22
H 0.47 -0.53 3.34
H 1.84 -0.63 -0.08
O -1.09 -2.38 4.08
H -0.19 3.76 -2.79
H 1.15 -2.15 0.53
C 0.10 0.01 -1.89
Cl 0.56 2.31 -5.12
C 0.35 0.43 -3.19
H -1.37 1.02 0.96
O -0.89 -2.95 1.92
C -0.33 -0.70 2.62
H -1.16 -0.05 2.91

Structure: C/C(=C\c1ccc(Cl)cc1)CC(=O)O

14
C6H3N5
H 2.32 -1.95 0.77
N 1.53 -1.36 0.58
H -3.33 0.74 0.76
H -2.23 2.13 -0.97
C -0.43 -0.64 0.76
C 1.49 -0.35 -0.32
N 0.40 -1.57 1.25
C -2.30 0.53 0.51
C -1.66 1.33 -0.50
N -1.71 -0.45 1.14
C 0.20 0.16 -0.23
C 2.61 0.00 -1.12
N 3.54 0.27 -1.75
N -0.42 1.17 -0.88

Structure: N#Cc1[nH]nc2nccnc12

51
C15H28BN3O4
H 0.29 4.17 0.00
C 1.50 -2.34 1.87
C 0.24 -0.68 0.38
H 1.18 0.37 2.02
H 1.95 0.99 -1.46
C -2.72 -0.49 -0.59
C 2.59 -1.58 -0.21
H 1.04 3.30 -1.80
O 1.72 2.98 2.54
O 0.85 4.29 0.77
H 3.16 -0.87 0.38
H -3.10 0.44 -0.99
H 0.53 -0.86 -1.77
H 3.18 -2.49 -0.28
H 0.59 -2.96 -1.39
O -4.35 -1.42 1.56
N 1.23 1.32 -2.09
H -0.77 -0.82 2.29
H 2.49 -1.18 -1.23
H -0.27 -3.47 0.06
C 0.94 0.55 0.97
H -1.79 -0.90 -2.49
H -1.40 2.28 -0.47
H 2.24 -3.14 1.87
O -2.06 2.06 -2.56
H -1.21 -2.09 1.16
C 0.69 -3.13 -0.32
C -0.19 -0.38 -1.10
C -1.01 -1.02 1.24
H -0.71 1.74 1.60
N -0.40 2.10 -0.45
H -1.46 -2.08 -1.26
H 1.25 2.84 -3.37
C -2.32 -0.29 0.87
H -3.16 -0.53 2.91
C -0.09 1.13 -1.49
B 0.95 3.10 1.42
C 1.23 -1.91 0.42
H -2.21 0.77 1.09
N 1.56 2.67 -2.42
H 1.39 -3.96 -0.20
C -1.05 1.41 -2.65
C -1.55 -1.01 -1.42
H 1.90 0.71 0.48
C -3.37 -0.78 1.85
C 0.13 1.84 0.91
H 1.91 -1.53 2.47
H -0.73 0.96 -3.60
H 0.61 -2.72 2.36
H 2.14 3.81 2.77
H -3.54 -1.21 -0.64

Structure: CC(C)(C)[C@]12C[C@H](C=O)CC[C@H]1[C@](C=O)(NN)N[C@H](B(O)O)C2

51
C15H28BN3O4
B -1.80 -3.13 0.05
H 3.69 -2.84 0.29
C -0.75 -1.99 -0.28
N 2.83 -2.95 -0.23
C -1.42 -0.64 -0.04
H 2.81 1.21 0.62
O -1.39 1.66 4.23
H -0.70 2.65 0.49
H -2.43 2.09 -2.82
H -1.76 -0.65 1.00
C 1.74 1.42 0.59
N 0.36 -2.06 0.68
H 3.02 -3.48 -1.07
H 1.59 -1.06 2.64
H -1.16 -3.33 1.84
C -0.69 0.11 -2.79
C -0.89 2.13 3.24
C 0.14 2.33 -2.10
C 1.22 1.73 2.00
H 3.08 -1.02 -0.77
H -0.88 3.23 3.09
H 1.39 0.25 -1.14
C -0.26 1.35 2.13
C 2.21 -1.05 1.73
H -2.04 1.60 0.92
H -0.81 0.57 -3.77
H -2.32 -0.57 -0.65
H 1.33 2.80 2.19
H -0.16 2.72 -3.07
H -3.00 1.07 -1.51
O -1.83 -3.72 1.27
H -1.47 -0.65 -2.69
H 0.11 3.16 -1.39
C -0.53 0.60 -0.27
C -0.95 1.63 0.80
C 1.43 -1.14 0.41
H -0.39 -2.07 -1.31
H 1.63 2.31 -0.03
N 2.32 -1.68 -0.64
H -0.36 0.29 2.38
O 3.42 -1.01 1.79
C -0.82 1.19 -1.71
H 1.18 1.99 -2.19
C -2.23 1.78 -1.79
H -3.32 -4.14 -0.58
H 0.27 -0.39 -2.77
H 1.81 1.23 2.77
O -2.70 -3.48 -0.90
H 0.80 -2.98 0.64
H -2.34 2.66 -1.16
C 1.00 0.28 -0.12

Structure: CC(C)(C)[C@]12C[C@H](C=O)CC[C@H]1[C@](C=O)(NN)N[C@@H](B(O)O)C2

51
C15H28BN3O4
C 1.08 -0.33 1.30
H -0.26 3.66 -1.43
H 1.25 3.06 -2.07
H 0.71 -0.72 2.25
H 1.90 0.34 1.55
H -0.11 1.35 -2.82
C -0.04 0.47 0.59
C 1.17 4.17 0.59
C -0.26 1.52 -1.76
N 0.71 -1.99 -0.54
O 1.28 -3.75 1.54
H 0.51 -3.66 0.96
H -0.87 0.21 3.20
H -0.85 -2.64 -3.64
C -1.47 0.01 1.10
H -2.63 0.12 -0.74
H -1.92 -3.07 -2.47
O 3.21 -2.56 2.17
H -1.29 -0.65 -2.75
H -2.60 0.08 2.93
C 1.68 -1.48 0.44
C 0.31 -1.02 -1.53
H 1.41 0.60 -0.91
C 0.45 2.84 -1.37
C -1.68 0.51 2.54
N -1.02 -1.35 -2.06
H 0.22 4.73 0.67
H -2.60 1.65 0.16
H -0.96 -2.00 1.81
C 1.04 2.77 0.05
H -1.63 -1.97 0.18
H -0.87 2.47 0.91
H 3.31 -3.30 2.76
H -3.57 0.31 0.74
H -1.78 1.59 2.60
H 2.58 -1.09 -0.06
C -2.62 0.57 0.25
N -1.01 -2.66 -2.64
C 0.34 0.38 -0.92
H -1.33 1.60 -1.60
H 1.13 -0.27 -3.49
O 2.14 -1.88 -2.87
O 2.21 4.68 0.93
C -1.68 -1.51 1.16
C 1.29 -1.05 -2.72
B 2.08 -2.66 1.41
H 2.04 2.34 0.05
H -2.67 -1.69 1.58
C 0.10 1.98 0.97
H 0.43 2.06 2.00
H 1.12 -2.77 -1.04

Structure: CC(C)(C)[C@]12C[C@H](C=O)CC[C@@H]1[C@](C=O)(NN)N[C@H](B(O)O)C2